Electron affinities of radicals (computed, gas phase, 298.15 K, ±0.5 kcal/mol)

radical: anion | electron affinity (kcal/mol)
- CN(C)[CH]C(=O)OCS: CN(C)[CH-]C(=O)OCS | 30.7
- CN(C)CC(=O)OC[S]: CN(C)CC(=O)OC[S-] | 56.8
- CN(C)COC(=O)[CH]N: CN(C)COC(=O)[CH-]N | 23.8
- CN(C)COC(=O)C[NH]: CN(C)COC(=O)C[NH-] | 27.8
- CN(C)COC(=O)[CH]S: CN(C)COC(=O)[CH-]S | 39.3
- CN(C)COC(=O)C[S]: CN(C)COC(=O)C[S-] | 57.8
- COC(=O)[CH]N(C)C: COC(=O)[CH-]N(C)C | 24.6
- COC(=O)[CH]NC(C)=O: COC(=O)[CH-]NC(C)=O | 37.5
- COC(=O)C[N]C(C)=O: COC(=O)C[N-]C(C)=O | 66.3
- [CH2]C(=O)NCC(=O)OC: [CH2-]C(=O)NCC(=O)OC | 39.7
- COC(=O)[CH]N[N+](=O)[O-]: COC(=O)[CH-]N[N+](=O)[O-] | 51.0